# Proton affinities, computed (gas phase, 298.15 K, from a machine-learned potential, ±2 kJ/mol)

## CN(C)CC=NCCc1ccccc1

{"ion_formed": "C[NH+](C)CC=NCCc1ccccc1", "atom": "N", "proton_affinity_kj_per_mol": 995}
{"ion_formed": "CN(C)CC=[NH+]CCc1ccccc1", "atom": "N", "proton_affinity_kj_per_mol": 986}

## CS(=O)C(O)(C#N)CCF

{"ion_formed": "CS(=[OH+])C(O)(C#N)CCF", "atom": "O", "proton_affinity_kj_per_mol": 848}
{"ion_formed": "CS(=O)C(O)(C#[NH+])CCF", "atom": "N", "proton_affinity_kj_per_mol": 786}

## CC(=O)C1CCCC1Cl

{"ion_formed": "CC(=[OH+])C1CCCC1Cl", "atom": "O", "proton_affinity_kj_per_mol": 849}

## O=C(Cc1ccccc1)C1NC1CNC1CCCCC1

{"ion_formed": "O=C(Cc1ccccc1)C1NC1C[NH2+]C1CCCCC1", "atom": "N", "proton_affinity_kj_per_mol": 984}
{"ion_formed": "O=C(Cc1ccccc1)C1[NH2+]C1CNC1CCCCC1", "atom": "N", "proton_affinity_kj_per_mol": 971}
{"ion_formed": "[OH+]=C(Cc1ccccc1)C1NC1CNC1CCCCC1", "atom": "O", "proton_affinity_kj_per_mol": 903}